## Proton affinities, computed (isolated molecules, 298.15 K, machine-learned potential, ±0.5 kcal/mol)

### COCC=CCC(C)=O

ion formed,atom,proton affinity (kcal/mol)
C[OH+]CC=CCC(C)=O,O,217.6
COCC=CCC(C)=[OH+],O,205.9

### C1=NC1c1ccncc1

ion formed,atom,proton affinity (kcal/mol)
C1=NC1c1cc[nH+]cc1,N,226.2
C1=[NH+]C1c1ccncc1,N,192.1

### COC1SC1N(C)C

ion formed,atom,proton affinity (kcal/mol)
COC1SC1[NH+](C)C,N,226.6

### C1CC2COSC2C1

ion formed,atom,proton affinity (kcal/mol)
C1CC2CO[SH+]C2C1,S,203.9
C1CC2C[OH+]SC2C1,O,190.7

### O=C1CC(F)CN1CO

ion formed,atom,proton affinity (kcal/mol)
OCN1CC(F)CC1=[OH+],O,210.8

### CN=CCc1ccco1

ion formed,atom,proton affinity (kcal/mol)
C[NH+]=CCc1ccco1,N,227.3

### CNC(N)=S

ion formed,atom,proton affinity (kcal/mol)
CNC(N)=[SH+],S,218.7

### C=NOC(=O)C[SiH3]

ion formed,atom,proton affinity (kcal/mol)
C=NOC(=[OH+])C[SiH3],O,206.5
C=[NH+]OC(=O)C[SiH3],N,205.1

### CON1CCN(O)CC1

ion formed,atom,proton affinity (kcal/mol)
CO[NH+]1CCN(O)CC1,N,219.7
CON1CC[NH+](O)CC1,N,217.2

### 2-ethynylpyridine (C#Cc1ccccn1)

ion formed,atom,proton affinity (kcal/mol)
C#Cc1cccc[nH+]1,N,222.6